Conformers of CC(C)(C)/C=C/C=C/N, computed (isolated molecules, atoms numbered as in the SMILES, hydrogens last, machine-learned potential, ±0.4 kJ/mol):

conformer: shape | relative energy (kJ/mol)
1: C1-C2-C5-C6 0°; C5-C6-C7-C8 180°; C7-C8-N9-H23 -18° | 0.00
2: C1-C2-C5-C6 -121°; C5-C6-C7-C8 -37°; C7-C8-N9-H23 -23° | 13.49